Geometry and vibrations of NCC[C@@H](O)CCO, C5H13NO2 (calculated, isolated molecules, Å, at the energy minimum)

21
NCC[C@@H](O)CCO
N -0.735 1.715 -1.560
C -1.629 0.699 -0.984
C -0.967 -0.672 -1.018
C 0.329 -0.776 -0.217
O 1.355 0.037 -0.790
C 0.151 -0.468 1.266
C 1.420 -0.721 2.067
O 2.447 0.202 1.769
H -0.678 1.594 -2.564
H -1.100 2.644 -1.400
H -1.834 0.987 0.046
H -2.593 0.646 -1.498
H -1.675 -1.411 -0.637
H -0.750 -0.941 -2.054
H 0.695 -1.802 -0.303
H 0.925 0.879 -1.016
H -0.142 0.576 1.402
H -0.652 -1.096 1.663
H 1.759 -1.750 1.889
H 1.215 -0.625 3.132
H 2.459 0.283 0.807

Vibrational wavenumbers, cm⁻¹: 58, 71, 172, 209, 250, 277, 287, 353, 391, 437, 500, 577, 621, 769, 809, 850, 862, 916, 944, 967, 1010, 1020, 1072, 1108, 1112, 1136, 1192, 1236, 1245, 1278, 1327, 1345, 1360, 1391, 1396, 1412, 1433, 1459, 1476, 1481, 1496, 1523, 1526, 1657, 2982, 3012, 3023, 3030, 3041, 3075, 3083, 3087, 3098, 3500, 3586, 3588, 3732
Zero-point energy: 5.198 eV
Entropy at 298.15 K (vibrations below 60 cm^-1 counted as 60): 390.2 J/(mol K)
Rotational constants (GHz): 3.549, 1.140, 1.054